Bond dissociation enthalpies of COc1ccc(NC(=O)NC2CO2)cc1, calculated (isolated molecules, 298.15 K, ±0.03 eV):

bond,radicals formed,bond dissociation enthalpy (eV)
C-H,COc1c[c]c(NC(=O)NC2CO2)cc1 + hydrogen atom ([H]),4.906
C-H,COc1[c]cc(NC(=O)NC2CO2)cc1 + hydrogen atom ([H]),4.876
C-N,COc1cc[c]cc1 + [NH]C(=O)NC1CO1,4.616
C-H,COc1ccc(NC(=O)NC2[CH]O2)cc1 + hydrogen atom ([H]),4.412
C-O,methoxy radical (C[O]) + O=C(Nc1cc[c]cc1)NC1CO1,4.405
C-H,COc1ccc(NC(=O)N[C]2CO2)cc1 + hydrogen atom ([H]),4.355
N-H,COc1ccc(NC(=O)[N]C2CO2)cc1 + hydrogen atom ([H]),4.291
C-H,[CH2]Oc1ccc(NC(=O)NC2CO2)cc1 + hydrogen atom ([H]),4.220
C-N,COc1ccc(NC([NH])=O)cc1 + [CH]1CO1,4.208
C-N,COc1ccc(N[C]=O)cc1 + [NH]C1CO1,3.925
N-H,COc1ccc([N]C(=O)NC2CO2)cc1 + hydrogen atom ([H]),3.841
C-N,COc1ccc([NH])cc1 + O=[C]NC1CO1,3.477
C-O,methyl radical ([CH3]) + [O]c1ccc(NC(=O)NC2CO2)cc1,2.636